## Conformers, computed (gas phase, atoms numbered as in the SMILES, hydrogens last, from a machine-learned potential, ±0.1 kcal/mol)

### CCc1nc(OC)ccc1S(C)(=O)=O

conformer  shape                                                   ΔE (kcal/mol)
1          C1-C2-C3-N4 81°; N4-C5-O6-C7 -1°; C9-C10-S11-C12 104°   0.00
2          C1-C2-C3-N4 -13°; N4-C5-O6-C7 -1°; C9-C10-S11-C12 102°  1.25
3          C1-C2-C3-N4 -94°; N4-C5-O6-C7 -1°; C9-C10-S11-C12 83°   1.78
4          C1-C2-C3-N4 -9°; N4-C5-O6-C7 -1°; C9-C10-S11-C12 -6°    4.30

### C#C[C@@H](CO)CC#CC

conformer  shape                                                   ΔE (kcal/mol)
1          C2-C3-C4-O5 59°; C3-C4-O5-H14 -60°; C2-C3-C6-C7 173°    0.00
2          C2-C3-C4-O5 -163°; C3-C4-O5-H14 -56°; C2-C3-C6-C7 179°  0.56
3          C2-C3-C4-O5 60°; C3-C4-O5-H14 -60°; C2-C3-C6-C7 62°     0.87
4          C2-C3-C4-O5 177°; C3-C4-O5-H14 -82°; C2-C3-C6-C7 -72°   0.92
5          C2-C3-C4-O5 -59°; C3-C4-O5-H14 59°; C2-C3-C6-C7 -62°    0.94

### CC[C@@](N)(O)[C@@H]1CO1

conformer  shape                                                                                                       ΔE (kcal/mol)
1          C1-C2-C3-N4 -179°; C2-C3-N4-H14 -177°; C2-C3-O5-H16 169°; C2-C3-C6-C7 -92°; hydrogen bond O5-H···O8 2.23 Å  0.00
2          C1-C2-C3-N4 -60°; C2-C3-N4-H14 68°; C2-C3-O5-H16 166°; C2-C3-C6-C7 -87°; hydrogen bond O5-H···O8 2.21 Å     0.05
3          C1-C2-C3-N4 62°; C2-C3-N4-H14 -177°; C2-C3-O5-H16 165°; C2-C3-C6-C7 -84°; hydrogen bond O5-H···O8 2.17 Å    0.30
4          C1-C2-C3-N4 63°; C2-C3-N4-H14 41°; C2-C3-O5-H16 -165°; C2-C3-C6-C7 160°                                     1.65
5          C1-C2-C3-N4 -56°; C2-C3-N4-H14 46°; C2-C3-O5-H16 -166°; C2-C3-C6-C7 155°                                    1.82

### C1CC[C@@H]2[C@@H](C1)CC[C@@H]2C[C@H]1C[C@@H]2CCCN[C@H]2CCCO1

conformer  shape                                    ΔE (kcal/mol)
1          C8-C9-C10-C11 160°; C9-C10-C11-C12 172°  0.00
2          C8-C9-C10-C11 63°; C9-C10-C11-C12 60°    0.19
3          C8-C9-C10-C11 159°; C9-C10-C11-C12 171°  0.33
4          C8-C9-C10-C11 83°; C9-C10-C11-C12 172°   0.99
5          C8-C9-C10-C11 82°; C9-C10-C11-C12 -61°   1.81

### C1CC[C@@H]2[C@@H](C1)CC[C@H]2C[C@@H]1C[C@@H]2CCCN[C@@H]2CCCO1

conformer  shape                                      ΔE (kcal/mol)
1          C8-C9-C10-C11 -75°; C9-C10-C11-C12 -174°   0.00
2          C8-C9-C10-C11 -60°; C9-C10-C11-C12 -67°    0.17
3          C8-C9-C10-C11 -62°; C9-C10-C11-C12 -64°    1.20
4          C8-C9-C10-C11 -173°; C9-C10-C11-C12 -176°  1.25
5          C8-C9-C10-C11 -74°; C9-C10-C11-C12 -177°   1.48

### C1CC[C@@H]2[C@@H](C1)CC[C@H]2C[C@H]1C[C@@H]2CCCN[C@H]2CCCO1

conformer  shape                                    ΔE (kcal/mol)
1          C8-C9-C10-C11 -179°; C9-C10-C11-C12 59°  0.00
2          C8-C9-C10-C11 -62°; C9-C10-C11-C12 176°  0.75
3          C8-C9-C10-C11 -83°; C9-C10-C11-C12 -75°  0.81
4          C8-C9-C10-C11 -79°; C9-C10-C11-C12 -73°  0.83
5          C8-C9-C10-C11 70°; C9-C10-C11-C12 91°    2.17